Computed electron affinities of radicals (gas phase, 298.15 K, ±0.5 kcal/mol)

| radical | anion | electron affinity (kcal/mol) |
| --- | --- | --- |
| [O]N(C=O)c1cnon1 | O=CN([O-])c1cnon1 | 59.6 |